Calculated proton affinities (isolated molecules, 298.15 K, ±0.03 eV)

O=S(=O)(NCCO)c1cccc(C(F)(F)F)c1:

ion formed: atom; proton affinity (eV)
- O=S(=[OH+])(NCCO)c1cccc(C(F)(F)F)c1: O; 8.898

O=C(O)CC(O)CF:

- OC(=[OH+])CC(O)CF: O; 8.727
- O=C([OH2+])CC(O)CF: O; 7.986

O=Cc1cccc2ccc(C(F)(F)F)cc12:

- [OH+]=Cc1cccc2ccc(C(F)(F)F)cc12: O; 8.686

O=C(CCc1ccccc1)NCCl:

- [OH+]=C(CCc1ccccc1)NCCl: O; 9.253